# Computed reaction enthalpies from bond strengths (isolated molecules, 298.15 K, bond dissociation enthalpies in kJ/mol, ±2 kJ/mol)

O=C(OCO)C(O)F + F → OC(F)F + O=COCO: ΔH 9 kJ/mol
  broken: C-C in O=C(OCO)C(O)F 380, F-H in F 570
  formed: C-F in OC(F)F 524, C-H in O=COCO 417